Geometry and vibrations of CC(C)(C)[C@@]12CCNCC[C@@H]1[C@H](NN)C2, C12H25N3, computed (isolated molecules, Å, at the energy minimum)

40
C12H25N3
C 0.801 0.393 1.605
H 2.753 -1.857 0.113
N -3.498 -1.871 -0.986
C 0.475 -0.304 0.273
H -2.682 2.531 1.288
C -0.947 0.002 -0.324
H 0.443 -0.508 -2.585
C 2.919 -0.832 -0.219
C 1.318 -0.923 -2.085
H 3.678 -0.857 -1.002
C 0.572 1.904 1.727
N -2.411 -2.174 -0.110
H -0.932 0.571 -1.257
H -3.368 -0.956 -1.410
H -0.334 -1.960 1.480
C -1.167 -1.544 -0.484
H 0.875 2.426 0.814
H 0.705 -2.581 0.193
H 2.411 1.793 -0.308
C 1.955 1.256 -1.138
C 1.637 -0.197 -0.771
H -1.401 2.633 0.075
H 0.199 -0.061 2.394
H -2.696 -1.882 0.815
H 1.204 2.274 2.535
H -2.033 0.068 1.553
H -0.835 3.184 2.412
H -3.475 -2.550 -1.734
H -2.951 0.544 0.141
C -1.736 2.089 0.974
C 0.014 -1.784 0.461
H 2.165 -0.807 -2.762
C -1.970 0.626 0.615
H 1.063 1.799 -1.453
H 3.334 -0.268 0.614
H 1.163 -1.991 -1.938
H 2.665 1.274 -1.966
N -0.805 2.229 2.083
H -0.948 -1.868 -1.499
H 1.838 0.178 1.866

Frequencies (harmonic, cm-1): 58, 83, 112, 140, 160, 206, 219, 244, 252, 272, 291, 305, 319, 334, 340, 350, 355, 384, 391, 421, 435, 447, 487, 532, 553, 576, 613, 686, 752, 787, 821, 851, 871, 888, 902, 932, 946, 948, 958, 960, 965, 987, 1008, 1028, 1036, 1052, 1068, 1092, 1102, 1126, 1138, 1167, 1180, 1198, 1203, 1225, 1244, 1250, 1253, 1261, 1277, 1278, 1295, 1306, 1315, 1336, 1358, 1369, 1380, 1389, 1397, 1400, 1404, 1429, 1433, 1475, 1484, 1487, 1492, 1495, 1496, 1502, 1505, 1508, 1514, 1520, 1524, 1533, 1680, 2927, 3019, 3024, 3029, 3033, 3035, 3038, 3045, 3053, 3069, 3075, 3075, 3090, 3096, 3099, 3105, 3108, 3116, 3119, 3123, 3125, 3435, 3529, 3533, 3558
Zero-point energy: 232.7 kcal/mol
Entropy at 298.15 K (vibrations below 60 cm^-1 counted as 60): 502.3 J/(mol K)
Rotational constants (GHz): 0.691, 0.575, 0.383